Calculated bonds broken and formed (gas phase, 298.15 K, bond dissociation enthalpies in kJ/mol, ±2 kJ/mol)

CCC1CCC(Cl)C1 + hydrogen peroxide, OO → water, O + OCCC1CCC(Cl)C1: ΔH -256.4 kJ/mol
  broken: H-C in CCC1CCC(Cl)C1 423.7, O-O in hydrogen peroxide, OO 209.5
  formed: H-O in water, O 496.4, C-O in OCCC1CCC(Cl)C1 393.2

C=CC=CCOC=C + methane, C → propene, C=CC + C=CCOC=C: ΔH 35.5 kJ/mol
  broken: C-C in C=CC=CCOC=C 487.2, C-H in methane, C 438.0
  formed: C-C in propene, C=CC 423.0, C-H in C=CCOC=C 466.7